Computed bonds broken and formed (isolated molecules, 298.15 K, bond dissociation enthalpies in kJ/mol, ±2 kJ/mol):

NNC1(S)CCNCC1 + ClCl -> NNC1(S)CCNC(Cl)C1 + Cl; broken C-H in NNC1(S)CCNCC1 387.1, Cl-Cl in ClCl 242.0; formed C-Cl in NNC1(S)CCNC(Cl)C1 340.3, H-Cl in Cl 431.1; ΔH 629.1 - 771.4 = -142.3 kJ/mol